## Tautomers, calculated (gas phase, 298.15 K, machine-learned potential, ±3 kJ/mol)

| tautomer A | tautomer B | ΔH (A to B) (kJ/mol) | ΔG (A to B) (kJ/mol) |
| --- | --- | --- | --- |
| CCC1=C(O)OCC1c1ccc([N+](=O)[O-])cc1 | CCC1C(=O)OCC1c1ccc([N+](=O)[O-])cc1 | -92.2 | -88.7 |
| C=C(O)c1cccc(C=CCCO)c1 | CC(=O)c1cccc(C=CCCO)c1 | -55.9 | -55.9 |